**Calculated isomers (isolated molecules, 298.15 K)**

C6H12BN7O3 (±1.1 kJ/mol)

isomer: enthalpy above the lowest of these (kJ/mol)
- C#Cn1nnnc1[C@H](CB(O)O)[C@@H](NN)NO: 24
- C#Cn1nnnc1[C@H](CB(O)O)[C@H](NN)NO: 0

C12H9NO2 (±3 kJ/mol)

- C#C/C=C\C=C\c1ccc([N+](=O)[O-])cc1: 360
- C#Cc1ccc2c(OC(C)=O)c[nH]c2c1: 0

C15H13ClO2 (±3 kJ/mol)

- C=C[C@H](O/C=C\c1ccco1)c1ccc(Cl)cc1: 158
- O=C(COc1ccccc1)Cc1ccc(Cl)cc1: 0

C6H9FN2 (±1.7 kJ/mol)

- C#CN1CCN(F)CC1: 378
- N#CC1CCN(F)CC1: 167
- CN(/C=C\F)CCC#N: 116
- CN(/C=C/CF)CC#N: 109
- CN(/C=C/C#N)CCF: 81
- CN(C)c1ccc(F)[nH]1: 73
- C/N=C(/CC#N)CCF: 67
- C=C(C)C[C@](N)(F)C#N: 39
- CCc1cc(CF)[nH]n1: 30
- CCc1cc(CF)n[nH]1: 26
- N#CN1CCC(F)CC1: 22
- N#C[C@H]1CCC[C@@H](F)N1: 0

C6H8F3NO4 (±3 kJ/mol)

- COC(=O)COC(=N)COC(F)(F)F: 131
- CO/C(CC(=O)O)=N/COC(F)(F)F: 107
- N=C(COC(F)(F)F)OCCC(=O)O: 79
- CC(=O)OCN(C=O)COC(F)(F)F: 63
- CC(=O)O[C@H](N)C(=O)OCC(F)(F)F: 48
- CC(=O)NCOC(=O)[C@H](O)C(F)(F)F: 39
- O=CN(CCC(=O)O)COC(F)(F)F: 28
- O=C(O)CCNC(=O)COC(F)(F)F: 0

C5H4BrN3 (±1.7 kJ/mol)

- N#CCc1cc(Br)n[nH]1: 3
- N#CCc1cc(Br)[nH]n1: 0